# Acidities of CCC1CC(O)C(=O)O1 (calculated, gas phase, 298.15 K, machine-learned potential, ±0.5 kcal/mol)

ion formed: atom; deprotonation enthalpy (kcal/mol)
CCC1CC([O-])C(=O)O1: O; 362.0
CCC1C[C-](O)C(=O)O1: C; 369.9